Proton affinities, computed (gas phase, 298.15 K, ±0.5 kcal/mol):

CC(C)(CC=O)S(C)(=O)=O

ion formed: atom | proton affinity (kcal/mol)
CC(C)(CC=O)S(C)(=O)=[OH+]: O | 207.4

CC(=O)NC(C)(C)CC(C)C

CC(=[OH+])NC(C)(C)CC(C)C: O | 219.1

Nc1ccc(C(Br)CBr)cc1

[NH3+]c1ccc(C(Br)CBr)cc1: N | 208.0

COC(=O)C1CCC=CC1C

COC(=[OH+])C1CCC=CC1C: O | 202.4

CN(C)c1cc(CN)ccn1

CN(C)c1cc(CN)cc[nH+]1: N | 238.4
C[NH+](C)c1cc(CN)ccn1: N | 227.7
CN(C)c1cc(C[NH3+])ccn1: N | 220.5

CC1(C(CCO)CCOC(F)(Sc2nnns2)C(F)F)CCCC1

CC1(C(CCO)CCOC(F)(Sc2[nH+]nns2)C(F)F)CCCC1: N | 217.7
CC1(C(CCO)CCOC(F)(Sc2n[nH+]ns2)C(F)F)CCCC1: N | 213.8
CC1(C(CCO)CCOC(F)(Sc2nn[nH+]s2)C(F)F)CCCC1: N | 208.0

O=C(C=CCCc1ccccc1)CC(F)(F)F

[OH+]=C(C=CCCc1ccccc1)CC(F)(F)F: O | 204.0

COC(C)CCCc1ccccc1

C[OH+]C(C)CCCc1ccccc1: O | 211.0